Conformers (calculated, isolated molecules, atoms numbered as in the SMILES, hydrogens last, ±0.4 kJ/mol)

**C1CN[C@H]2CCC[C@H]3CCC[C@@]32OC1**

| conformer | shape | ΔE (kJ/mol) |
| --- | --- | --- |
| 1 | N3 on C4 equatorial; C9 on C8 equatorial; C11 on C12 equatorial; O13 on C12 axial | 0.00 |
| 2 | N3 on C4 equatorial; C9 on C8 equatorial; C11 on C12 equatorial; O13 on C12 axial | 4.71 |
| 3 | differs in other angles | 17.92 |
| 4 | differs in other angles | 22.08 |
| 5 | differs in other angles | 27.28 |

**O=C(N[C@H]1CCC[C@@H](C(=O)O)C1)c1ccncn1**

| conformer | shape | ΔE (kJ/mol) |
| --- | --- | --- |
| 1 | O1-C2-N3-C4 2°; C2-N3-C4-C5 82°; C7-C8-C9-O10 108°; C8-C9-O11-H28 178°; O1-C2-C13-C14 2°; N3 on C4 equatorial; C9 on C8 equatorial | 0.00 |
| 2 | O1-C2-N3-C4 -3°; C2-N3-C4-C5 154°; C7-C8-C9-O10 22°; C8-C9-O11-H28 -177°; O1-C2-C13-C14 -2°; N3 on C4 equatorial; C9 on C8 equatorial | 0.71 |
| 3 | O1-C2-N3-C4 -1°; C2-N3-C4-C5 -63°; C7-C8-C9-O10 9°; C8-C9-O11-H28 -179°; O1-C2-C13-C14 0°; N3 on C4 equatorial; C9 on C8 equatorial | 7.01 |
| 4 | O1-C2-N3-C4 -4°; C2-N3-C4-C5 155°; C7-C8-C9-O10 113°; C8-C9-O11-H28 179°; O1-C2-C13-C14 -1° | 24.85 |
| 5 | O1-C2-N3-C4 -2°; C2-N3-C4-C5 -63°; C7-C8-C9-O10 11°; C8-C9-O11-H28 0°; O1-C2-C13-C14 -1°; N3 on C4 equatorial; C9 on C8 equatorial | 29.23 |

**C#Cc1cnn(CCCc2cccnc2CN)c1**

| conformer | shape | ΔE (kJ/mol) |
| --- | --- | --- |
| 1 | N5-N6-C7-C8 129°; N6-C7-C8-C9 -63°; C7-C8-C9-C10 74°; C8-C9-C10-C11 -110°; N14-C15-C16-N17 73° | 0.00 |
| 2 | N5-N6-C7-C8 -58°; N6-C7-C8-C9 -66°; C7-C8-C9-C10 -69°; C8-C9-C10-C11 -67°; N14-C15-C16-N17 54° | 1.55 |
| 3 | N5-N6-C7-C8 77°; N6-C7-C8-C9 72°; C7-C8-C9-C10 -158°; C8-C9-C10-C11 -92°; N14-C15-C16-N17 -106° | 4.29 |
| 4 | N5-N6-C7-C8 -98°; N6-C7-C8-C9 65°; C7-C8-C9-C10 69°; C8-C9-C10-C11 -94°; N14-C15-C16-N17 -100° | 7.92 |
| 5 | N5-N6-C7-C8 -61°; N6-C7-C8-C9 -59°; C7-C8-C9-C10 -179°; C8-C9-C10-C11 -89°; N14-C15-C16-N17 -102° | 10.28 |

**CN(C)CN[C@H]1NC[C@H](S)C[C@@H]1C(F)(F)F**

| conformer | shape | ΔE (kJ/mol) |
| --- | --- | --- |
| 1 | C1-N2-C4-N5 -69°; N2-C4-N5-C6 -63°; C4-N5-C6-N7 74°; C8-C9-S10-H31 62°; C11-C12-C13-F14 160°; N5 on C6 equatorial; S10 on C9 equatorial; C13 on C12 equatorial; hydrogen bond N7-H···N2 2.17 Å | 0.00 |
| 2 | C1-N2-C4-N5 -67°; N2-C4-N5-C6 169°; C4-N5-C6-N7 58°; C8-C9-S10-H31 59°; C11-C12-C13-F14 43°; N5 on C6 equatorial; S10 on C9 equatorial; C13 on C12 equatorial | 12.94 |
| 3 | C1-N2-C4-N5 -62°; N2-C4-N5-C6 126°; C4-N5-C6-N7 73°; C8-C9-S10-H31 66°; C11-C12-C13-F14 45°; N5 on C6 equatorial; S10 on C9 equatorial; C13 on C12 equatorial | 13.61 |
| 4 | C1-N2-C4-N5 -71°; N2-C4-N5-C6 -178°; C4-N5-C6-N7 133°; C8-C9-S10-H31 -64°; C11-C12-C13-F14 -70°; N5 on C6 equatorial; S10 on C9 equatorial; C13 on C12 equatorial | 19.77 |

**CN(C)CN[C@H]1NC[C@@H](S)C[C@@H]1C(F)(F)F**

| conformer | shape | ΔE (kJ/mol) |
| --- | --- | --- |
| 1 | C1-N2-C4-N5 -67°; N2-C4-N5-C6 -45°; C4-N5-C6-N7 171°; C8-C9-S10-H31 61°; C11-C12-C13-F14 -67°; N5 on C6 axial; S10 on C9 equatorial; C13 on C12 axial | 0.00 |
| 2 | C1-N2-C4-N5 166°; N2-C4-N5-C6 -60°; C4-N5-C6-N7 79°; C8-C9-S10-H31 -66°; C11-C12-C13-F14 61°; N5 on C6 axial; S10 on C9 equatorial; C13 on C12 axial | 3.92 |
| 3 | C1-N2-C4-N5 -69°; N2-C4-N5-C6 178°; C4-N5-C6-N7 54°; C8-C9-S10-H31 63°; C11-C12-C13-F14 175°; N5 on C6 axial; S10 on C9 equatorial; C13 on C12 axial | 5.41 |
| 4 | C1-N2-C4-N5 -171°; N2-C4-N5-C6 94°; C4-N5-C6-N7 168°; C8-C9-S10-H31 65°; C11-C12-C13-F14 179°; N5 on C6 axial; S10 on C9 equatorial; C13 on C12 axial | 5.85 |
| 5 | C1-N2-C4-N5 70°; N2-C4-N5-C6 -179°; C4-N5-C6-N7 67°; C8-C9-S10-H31 -64°; C11-C12-C13-F14 -70°; N5 on C6 axial; S10 on C9 equatorial; C13 on C12 axial | 7.33 |

**C1C[C@H]2CS[C@H]2CCN1**

| conformer | shape | ΔE (kJ/mol) |
| --- | --- | --- |
| 1 | differs in other angles | 0.00 |
| 2 | differs in other angles | 4.43 |
| 3 | differs in other angles | 13.30 |
| 4 | differs in other angles | 15.63 |
| 5 | differs in other angles | 19.93 |